Calculated conformers (isolated molecules, atoms numbered as in the SMILES, hydrogens last, machine-learned potential, ±0.1 kcal/mol)

**C=C(C)CN(C=O)C[N+](=O)[O-]**

conformer	shape	ΔE (kcal/mol)
1	C1-C2-C4-N5 -119°; C2-C4-N5-C6 -128°; C4-N5-C6-O7 -173°; C4-N5-C8-N9 79°; N5-C8-N9-O10 1°	0.00
2	C1-C2-C4-N5 -9°; C2-C4-N5-C6 112°; C4-N5-C6-O7 175°; C4-N5-C8-N9 -80°; N5-C8-N9-O10 -1°	0.49
3	C1-C2-C4-N5 -109°; C2-C4-N5-C6 -101°; C4-N5-C6-O7 -3°; C4-N5-C8-N9 -84°; N5-C8-N9-O10 150°	0.50

**C=C(C)CN(C=O)Cc1ccc(Cl)cc1**

conformer	shape	ΔE (kcal/mol)
1	C1-C2-C4-N5 124°; C2-C4-N5-C6 125°; C4-N5-C6-O7 173°; C4-N5-C8-C9 -73°; N5-C8-C9-C10 109°	0.00
2	C1-C2-C4-N5 -124°; C2-C4-N5-C6 -118°; C4-N5-C6-O7 -179°; C4-N5-C8-C9 -91°; N5-C8-C9-C10 -67°	0.31
3	C1-C2-C4-N5 118°; C2-C4-N5-C6 110°; C4-N5-C6-O7 1°; C4-N5-C8-C9 -63°; N5-C8-C9-C10 127°	0.47
4	C1-C2-C4-N5 -122°; C2-C4-N5-C6 -110°; C4-N5-C6-O7 -2°; C4-N5-C8-C9 64°; N5-C8-C9-C10 -124°	0.49
5	C1-C2-C4-N5 -12°; C2-C4-N5-C6 108°; C4-N5-C6-O7 176°; C4-N5-C8-C9 -76°; N5-C8-C9-C10 -69°	0.70